Bonds broken and formed (computed, gas phase, 298.15 K, bond dissociation enthalpies in kJ/mol, from a machine-learned potential, ±2 kJ/mol)

FC(F)c1cc[nH]n1 + water, O -> OC(F)F + c1cn[nH]c1: ΔH 3 kJ/mol
  broken: C-C in FC(F)c1cc[nH]n1 466, O-H in water, O 496
  formed: C-O in OC(F)F 468, C-H in c1cn[nH]c1 491